Conformers of O=S(=O)(/C=C/C1(O)CCC1)[C@H]1C[C@@H]2COCS[C@@H]2C1, calculated (isolated molecules, atoms numbered as in the SMILES, hydrogens last, ±0.1 kcal/mol)

{"conformer": "1", "shape": "O1-S2-C4-C5 -133°; C4-C5-C6-O7 -4°; C5-C6-O7-H22 -65°; O1-S2-C11-C12 -48°; C12 on C13 axial; C19 on C18 equatorial", "relative_energy_kcal_per_mol": 0.00}
{"conformer": "2", "shape": "O1-S2-C4-C5 -134°; C4-C5-C6-O7 133°; C5-C6-O7-H22 -58°; O1-S2-C11-C12 65°; C12 on C13 axial; C19 on C18 equatorial", "relative_energy_kcal_per_mol": 1.08}
{"conformer": "3", "shape": "O1-S2-C4-C5 -4°; C4-C5-C6-O7 125°; C5-C6-O7-H22 -66°; O1-S2-C11-C12 -179°; C12 on C13 axial; C19 on C18 equatorial", "relative_energy_kcal_per_mol": 2.14}
{"conformer": "4", "shape": "O1-S2-C4-C5 137°; C4-C5-C6-O7 -120°; C5-C6-O7-H22 -66°; O1-S2-C11-C12 -63°; C12 on C13 axial; C19 on C18 equatorial", "relative_energy_kcal_per_mol": 2.79}
{"conformer": "5", "shape": "O1-S2-C4-C5 132°; C4-C5-C6-O7 -4°; C5-C6-O7-H22 173°; O1-S2-C11-C12 176°; C12 on C13 equatorial; C19 on C18 axial", "relative_energy_kcal_per_mol": 3.35}